Conformers (calculated, isolated molecules, atoms numbered as in the SMILES, hydrogens last, from a machine-learned potential, ±0.4 kJ/mol)

ONC#Cc1nnc(CC[C@H]2NCO[C@@H]3CCCC[C@@H]23)s1:

| conformer | shape | ΔE (kJ/mol) |
| --- | --- | --- |
| 1 | H22-O1-N2-C3 -114°; N7-C8-C9-C10 -36°; C8-C9-C10-C11 -79°; C9-C10-C11-N12 52° | 0.00 |
| 2 | H22-O1-N2-C3 117°; N7-C8-C9-C10 118°; C8-C9-C10-C11 -50°; C9-C10-C11-N12 154° | 4.60 |
| 3 | H22-O1-N2-C3 -116°; N7-C8-C9-C10 -110°; C8-C9-C10-C11 170°; C9-C10-C11-N12 165° | 5.17 |
| 4 | H22-O1-N2-C3 -115°; N7-C8-C9-C10 126°; C8-C9-C10-C11 -68°; C9-C10-C11-N12 66° | 6.76 |
| 5 | H22-O1-N2-C3 -116°; N7-C8-C9-C10 13°; C8-C9-C10-C11 179°; C9-C10-C11-N12 -64° | 10.53 |

ON/C(=C/C1CCCCCCC1)c1cccc2ccccc12:

| conformer | shape | ΔE (kJ/mol) |
| --- | --- | --- |
| 1 | H23-O1-N2-C3 -120°; O1-N2-C3-C4 22°; C3-C4-C5-C6 -119°; N2-C3-C13-C14 -94° | 0.00 |
| 2 | H23-O1-N2-C3 -120°; O1-N2-C3-C4 18°; C3-C4-C5-C6 -111°; N2-C3-C13-C14 -66° | 3.91 |
| 3 | H23-O1-N2-C3 -120°; O1-N2-C3-C4 19°; C3-C4-C5-C6 123°; N2-C3-C13-C14 -65° | 7.61 |
| 4 | H23-O1-N2-C3 -120°; O1-N2-C3-C4 18°; C3-C4-C5-C6 -40°; N2-C3-C13-C14 103° | 8.31 |
| 5 | H23-O1-N2-C3 -121°; O1-N2-C3-C4 19°; C3-C4-C5-C6 -109°; N2-C3-C13-C14 -71° | 8.35 |

ON/C(=C/[C@H]1CCOCS1)c1n[nH]cc1C(F)(F)F:

| conformer | shape | ΔE (kJ/mol) |
| --- | --- | --- |
| 1 | H20-O1-N2-C3 -121°; O1-N2-C3-C4 -126°; C3-C4-C5-C6 119°; N2-C3-C11-N12 -141°; C14-C15-C16-F17 -130°; C4 on C5 equatorial | 0.00 |
| 2 | H20-O1-N2-C3 -116°; O1-N2-C3-C4 11°; C3-C4-C5-C6 114°; N2-C3-C11-N12 131°; C14-C15-C16-F17 17°; C4 on C5 equatorial | 0.33 |
| 3 | H20-O1-N2-C3 -119°; O1-N2-C3-C4 -129°; C3-C4-C5-C6 -84°; N2-C3-C11-N12 -136°; C14-C15-C16-F17 -132°; C4 on C5 equatorial | 9.97 |
| 4 | H20-O1-N2-C3 -120°; O1-N2-C3-C4 18°; C3-C4-C5-C6 -79°; N2-C3-C11-N12 -110°; C14-C15-C16-F17 116°; C4 on C5 equatorial | 11.39 |
| 5 | H20-O1-N2-C3 -121°; O1-N2-C3-C4 14°; C3-C4-C5-C6 -102°; N2-C3-C11-N12 85°; C14-C15-C16-F17 -32°; C4 on C5 equatorial | 17.42 |

ON/C(=C/c1cccc2ccccc12)c1ncncn1:

| conformer | shape | ΔE (kJ/mol) |
| --- | --- | --- |
| 1 | H21-O1-N2-C3 -121°; O1-N2-C3-C4 22°; C3-C4-C5-C6 -124°; N2-C3-C15-N16 34° | 0.00 |
| 2 | H21-O1-N2-C3 -123°; O1-N2-C3-C4 23°; C3-C4-C5-C6 61°; N2-C3-C15-N16 -145° | 0.56 |
| 3 | H21-O1-N2-C3 -122°; O1-N2-C3-C4 25°; C3-C4-C5-C6 -77°; N2-C3-C15-N16 -178° | 6.08 |
| 4 | H21-O1-N2-C3 -50°; O1-N2-C3-C4 -20°; C3-C4-C5-C6 -58°; N2-C3-C15-N16 -35° | 8.46 |
| 5 | H21-O1-N2-C3 -50°; O1-N2-C3-C4 -20°; C3-C4-C5-C6 -61°; N2-C3-C15-N16 143° | 8.55 |

ON/C(=C/n1cncc1Cl)C1CCCC1:

| conformer | shape | ΔE (kJ/mol) |
| --- | --- | --- |
| 1 | H16-O1-N2-C3 -119°; O1-N2-C3-C4 14°; C3-C4-N5-C6 86°; N2-C3-C11-C12 -74° | 0.00 |
| 2 | H16-O1-N2-C3 122°; O1-N2-C3-C4 -17°; C3-C4-N5-C6 104°; N2-C3-C11-C12 -61° | 0.01 |
| 3 | H16-O1-N2-C3 -121°; O1-N2-C3-C4 21°; C3-C4-N5-C6 101°; N2-C3-C11-C12 -45° | 0.41 |
| 4 | H16-O1-N2-C3 120°; O1-N2-C3-C4 -18°; C3-C4-N5-C6 -75°; N2-C3-C11-C12 -74° | 0.57 |
| 5 | H16-O1-N2-C3 -121°; O1-N2-C3-C4 15°; C3-C4-N5-C6 -98°; N2-C3-C11-C12 55° | 0.59 |

ON/C(=C\n1cncc1Cl)C1CCCC1:

| conformer | shape | ΔE (kJ/mol) |
| --- | --- | --- |
| 1 | H16-O1-N2-C3 127°; O1-N2-C3-C4 140°; C3-C4-N5-C6 55°; N2-C3-C11-C12 -175° | 0.00 |
| 2 | H16-O1-N2-C3 -126°; O1-N2-C3-C4 -140°; C3-C4-N5-C6 97°; N2-C3-C11-C12 173° | 1.59 |
| 3 | H16-O1-N2-C3 113°; O1-N2-C3-C4 -46°; C3-C4-N5-C6 -56°; N2-C3-C11-C12 55° | 4.27 |
| 4 | H16-O1-N2-C3 112°; O1-N2-C3-C4 -46°; C3-C4-N5-C6 -51°; N2-C3-C11-C12 177° | 5.87 |
| 5 | H16-O1-N2-C3 -128°; O1-N2-C3-C4 -96°; C3-C4-N5-C6 46°; N2-C3-C11-C12 -53° | 7.72 |